# Calculated bond lengths and angles of CC(=O)C[C@@H](Br)C1CCC1 (gas phase, atoms numbered as in the SMILES, hydrogens last)

bond,length (Å)
C1-C2,1.501
C2=O3,1.210
C2-C4,1.521
C4-C5,1.514
C5-Br6,1.968
C5-C7,1.503
C7-C8,1.542
C8-C9,1.545
C9-C10,1.544
C10-C7,1.551
C1-H11,1.091
C1-H12,1.085
C1-H13,1.091
C4-H14,1.095
C4-H15,1.090
C5-H16,1.088
C7-H17,1.092
C8-H18,1.086
C8-H19,1.090
C9-H20,1.087
C9-H21,1.089
C10-H22,1.091
C10-H23,1.088

angle,value (degrees)
C1-C2-O3,122.8
C1-C2-C4,117.1
O3-C2-C4,120.1
C2-C4-C5,111.7
C4-C5-Br6,108.7
C4-C5-C7,113.6
Br6-C5-C7,109.1
C5-C7-C8,118.9
C5-C7-C10,116.6
C8-C7-C10,88.3
C7-C8-C9,88.3
C8-C9-C10,88.4
C9-C10-C7,88.0